Reaction thermochemistry (computed, isolated molecules, 298.15 K, from a machine-learned potential, ±0.6 kcal/mol)

reaction: type, reaction enthalpy (kcal/mol), ΔG (kcal/mol)
C#CCCCCCF + C → C#CCC + CCCCF: exchange of groups with methane, 2.9, 0.9
C#CCCCCCF + [H][H] → C=CCCCCCF: hydrogenation of the C#C bond to C=C, -39.6, -31.0
C#CCCCCCF + ClCl → C#CC(Cl)CCCCF + Cl: chlorination of a saturated carbon, -26.9, -26.4
C#CCCCCCF + ClCl → C#CCCCCC(F)Cl + Cl: chlorination of a saturated carbon, -31.4, -30.3
C#CCCCCCF + C → C#CC + CCCCCF: exchange of groups with methane, 2.3, 0.9
C#CCCCCCN + ClCl → C#CCCCC(Cl)CN + Cl: chlorination of a saturated carbon, -33.1, -31.9
C#CCCCCCN + ClCl → C#CC(Cl)CCCCN + Cl: chlorination of a saturated carbon, -27.1, -26.5
C#CCCCCCN + C → C#CCC + CCCCN: exchange of groups with methane, 3.0, 1.1
C#CCCCCCN + C → C#CC + CCCCCN: exchange of groups with methane, 2.3, 1.1
C#CCCCCCN + [H][H] → C=CCCCCCN: hydrogenation of the C#C bond to C=C, -39.5, -30.8